## Electron affinities of radicals, computed (isolated molecules, 298.15 K, ±2 kJ/mol)

radical: anion | electron affinity (kJ/mol)
COC(=O)C=NCB([O])O: COC(=O)C=NCB([O-])O | 327
COC(=O)C=NC[CH]C#N: COC(=O)C=NC[CH-]C#N | 191
COC(=O)C=NC[NH]: COC(=O)C=NC[NH-] | 148